## Conformers of Br[C@@H]1C[C@@H]2CCC[C@@H]2[C@H]1OCc1ccc2ccccc2c1 (calculated, isolated molecules, atoms numbered as in the SMILES, hydrogens last, ±0.1 kcal/mol)

conformer	shape	relative energy (kcal/mol)
1	C8-C9-O10-C11 -105°; C9-O10-C11-C12 69°; O10-C11-C12-C13 58°	0.00
2	C8-C9-O10-C11 -73°; C9-O10-C11-C12 -63°; O10-C11-C12-C13 -49°	0.02
3	C8-C9-O10-C11 -71°; C9-O10-C11-C12 -67°; O10-C11-C12-C13 149°	0.47
4	C8-C9-O10-C11 -160°; C9-O10-C11-C12 76°; O10-C11-C12-C13 -161°	1.11
5	C8-C9-O10-C11 -98°; C9-O10-C11-C12 68°; O10-C11-C12-C13 70°	1.15